Deprotonation enthalpies of COC(=O)CNC(=O)OCC(F)(F)F (calculated, isolated molecules, 298.15 K, machine-learned potential, ±2 kJ/mol)

{"ion_formed": "COC(=O)C[N-]C(=O)OCC(F)(F)F", "atom": "N", "deprotonation_enthalpy_kj_per_mol": 1456.2}
{"ion_formed": "COC(=O)[CH-]NC(=O)OCC(F)(F)F", "atom": "C", "deprotonation_enthalpy_kj_per_mol": 1491.7}